Reaction enthalpies from bond strengths, computed (gas phase, 298.15 K, bond dissociation enthalpies in kcal/mol, ±0.4 kcal/mol)

CC=NCCl + hydrogen, [H][H] → methane, C + C=NCCl; broken C-C in CC=NCCl 92.7, H-H in hydrogen, [H][H] 104.1; formed C-H in methane, C 104.7, C-H in C=NCCl 98.1; ΔH 196.8 - 202.8 = -6.0 kcal/mol